Electron affinities of radicals (computed, gas phase, 298.15 K, from a machine-learned potential, ±0.5 kcal/mol)

radical: anion; electron affinity (kcal/mol)
COCOC(=O)[CH]F: COCOC(=O)[CH-]F; 43.9
COCOC(=O)[CH]O: COCOC(=O)[CH-]O; 33.5
COCOC(=O)C[O]: COCOC(=O)C[O-]; 57.5